## Calculated conformers of CO[C@@H](O)CC(=O)Cc1ccc(N)cc1 (gas phase, atoms numbered as in the SMILES, hydrogens last, from a machine-learned potential, ±0.4 kJ/mol)

{"conformer": "1", "shape": "C1-O2-C3-O4 61°; O2-C3-O4-H20 79°; O2-C3-C5-C6 -58°; C3-C5-C6-O7 -60°; C5-C6-C8-C9 65°; hydrogen bond O4-H···O7 1.98 Å", "relative_energy_kj_per_mol": 0.0}
{"conformer": "2", "shape": "C1-O2-C3-O4 62°; O2-C3-O4-H20 78°; O2-C3-C5-C6 -59°; C3-C5-C6-O7 -59°; C5-C6-C8-C9 62°; hydrogen bond O4-H···O7 1.97 Å", "relative_energy_kj_per_mol": 0.1}
{"conformer": "3", "shape": "C1-O2-C3-O4 62°; O2-C3-O4-H20 79°; O2-C3-C5-C6 -59°; C3-C5-C6-O7 -58°; C5-C6-C8-C9 178°; hydrogen bond O4-H···O7 1.96 Å", "relative_energy_kj_per_mol": 4.8}
{"conformer": "4", "shape": "C1-O2-C3-O4 65°; O2-C3-O4-H20 91°; O2-C3-C5-C6 -161°; C3-C5-C6-O7 78°; C5-C6-C8-C9 55°; hydrogen bond O4-H···O7 2.27 Å", "relative_energy_kj_per_mol": 10.1}
{"conformer": "5", "shape": "C1-O2-C3-O4 64°; O2-C3-O4-H20 -179°; O2-C3-C5-C6 179°; C3-C5-C6-O7 11°; C5-C6-C8-C9 -169°; hydrogen bond O4-H···O7 2.06 Å", "relative_energy_kj_per_mol": 13.2}